Enthalpies of isomers of C7H9FN2OS, calculated (gas phase, 298.15 K, from a machine-learned potential, ±0.9 kJ/mol):

isomer: ΔH relative to the lowest isomer listed (kJ/mol)
- CO[C@H]1Cc2cnsc2[C@@H](F)N1: 0
- CO[C@H]1Cc2cnsc2[C@H](F)N1: 8